Computed bond dissociation enthalpies (gas phase, 298.15 K, ±2 kJ/mol):

C=CC(OC=CN)C(=O)O

bond,radicals formed,bond dissociation enthalpy (kJ/mol)
C-O,C=C[CH]C(=O)O + NC=C[O],122
C-C,C=C[CH]OC=CN + O=[C]O,302
C-H,C=C[C](OC=CN)C(=O)O + hydrogen atom ([H]),328
N-H,C=CC(OC=C[NH])C(=O)O + hydrogen atom ([H]),355
C-C,vinyl radical ([CH]=C) + NC=CO[CH]C(=O)O,386
C-O,C=CC([O])C(=O)O + [CH]=CN,422
C-N,[CH]=COC(C=C)C(=O)O + amino radical ([NH2]),429
C-H,C=CC(OC=[C]N)C(=O)O + hydrogen atom ([H]),450
C-O,C=CC([C]=O)OC=CN + hydroxyl radical ([OH]),453
C-H,C=CC(O[C]=CN)C(=O)O + hydrogen atom ([H]),461
O-H,C=CC(OC=CN)C([O])=O + hydrogen atom ([H]),464
C-H,C=[C]C(OC=CN)C(=O)O + hydrogen atom ([H]),466
C-H,[CH]=CC(OC=CN)C(=O)O + hydrogen atom ([H]),468

C=CC(OC=CO)C(C)=O

bond,radicals formed,bond dissociation enthalpy (kJ/mol)
C-O,C=C[CH]C(C)=O + [O]C=CO,134
C-C,C=C[CH]OC=CO + acetyl radical (C[C]=O),269
O-H,C=CC(OC=C[O])C(C)=O + hydrogen atom ([H]),323
C-H,C=C[C](OC=CO)C(C)=O + hydrogen atom ([H]),324
C-C,C=CC([C]=O)OC=CO + methyl radical ([CH3]),359
C-C,vinyl radical ([CH]=C) + CC(=O)[CH]OC=CO,362
C-H,[CH2]C(=O)C(C=C)OC=CO + hydrogen atom ([H]),402
C-O,C=CC([O])C(C)=O + [CH]=CO,410
C-O,[CH]=COC(C=C)C(C)=O + hydroxyl radical ([OH]),451
C-H,C=[C]C(OC=CO)C(C)=O + hydrogen atom ([H]),459
C-H,[CH]=CC(OC=CO)C(C)=O + hydrogen atom ([H]),461
C-H,C=CC(OC=[C]O)C(C)=O + hydrogen atom ([H]),463
C-H,C=CC(O[C]=CO)C(C)=O + hydrogen atom ([H]),469

C=CC(OC=COC(F)(F)F)P(C)C

bond,radicals formed,bond dissociation enthalpy (kJ/mol)
C-O,C=C[CH]P(C)C + [O]C=COC(F)(F)F,185
C-P,C=C[CH]OC=COC(F)(F)F + C[P]C,240
C-O,C=CC(OC=C[O])P(C)C + F[C](F)F,301
C-P,C=CC(OC=COC(F)(F)F)[P]C + methyl radical ([CH3]),318
C-H,C=C[C](OC=COC(F)(F)F)P(C)C + hydrogen atom ([H]),347
C-O,C=CC([O])P(C)C + [CH]=COC(F)(F)F,379
C-C,vinyl radical ([CH]=C) + CP(C)[CH]OC=COC(F)(F)F,400
C-H,[CH2]P(C)C(C=C)OC=COC(F)(F)F + hydrogen atom ([H]),414
C-O,[CH]=COC(C=C)P(C)C + [O]C(F)(F)F,451
C-H,C=[C]C(OC=COC(F)(F)F)P(C)C + hydrogen atom ([H]),457
C-H,C=CC(O[C]=COC(F)(F)F)P(C)C + hydrogen atom ([H]),458
C-H,[CH]=CC(OC=COC(F)(F)F)P(C)C + hydrogen atom ([H]),470
C-H,C=CC(OC=[C]OC(F)(F)F)P(C)C + hydrogen atom ([H]),474
C-F,C=CC(OC=CO[C](F)F)P(C)C + fluorine atom ([F]),542